Tautomers, computed (isolated molecules, 298.15 K, ±0.03 eV)

tautomer A	tautomer B	ΔH (A to B) (eV)	ΔG (A to B) (eV)
N=C(O)C1CCCC(Cl)C1	NC(=O)C1CCCC(Cl)C1	-0.517	-0.546
NC(O)=C1CCCC(Cl)C1	NC(=O)C1CCCC(Cl)C1	-1.032	-1.045
COC(=O)c1cccc(C(O)=NC=C(O)O)c1	COC(=O)c1cccc(C(=O)NCC(=O)O)c1	-1.325	-1.333
COC(=O)c1cccc(C(O)=NCC(=O)O)c1	COC(=O)c1cccc(C(=O)NCC(=O)O)c1	-0.562	-0.606
COC(=O)c1cccc(C(=O)NC=C(O)O)c1	COC(=O)c1cccc(C(=O)NCC(=O)O)c1	-0.836	-0.879